**Conformers of O=C(CCc1ccccc1)C[C@@H](O)[N+](=O)[O-], computed (gas phase, atoms numbered as in the SMILES, hydrogens last, ±0.1 kcal/mol)**

conformer: shape, ΔE (kcal/mol)
1: O1-C2-C3-C4 -71°; C2-C3-C4-C5 -61°; C3-C4-C5-C6 94°; O1-C2-C11-C12 8°; C2-C11-C12-O13 -43°; hydrogen bond O13-H···O1 1.89 Å, 0.00
2: O1-C2-C3-C4 69°; C2-C3-C4-C5 60°; C3-C4-C5-C6 78°; O1-C2-C11-C12 9°; C2-C11-C12-O13 -52°; hydrogen bond O13-H···O1 1.98 Å, 0.98
3: O1-C2-C3-C4 24°; C2-C3-C4-C5 70°; C3-C4-C5-C6 -100°; O1-C2-C11-C12 19°; C2-C11-C12-O13 -56°; hydrogen bond O13-H···O1 1.97 Å, 1.09
4: O1-C2-C3-C4 7°; C2-C3-C4-C5 -179°; C3-C4-C5-C6 87°; O1-C2-C11-C12 24°; C2-C11-C12-O13 -56°; hydrogen bond O13-H···O1 1.94 Å, 1.56
5: O1-C2-C3-C4 -99°; C2-C3-C4-C5 -178°; C3-C4-C5-C6 94°; O1-C2-C11-C12 43°; C2-C11-C12-O13 -55°; hydrogen bond O13-H···O1 1.90 Å, 1.86